Reaction energies, calculated (gas phase, 298.15 K, machine-learned potential, ±0.6 kcal/mol)

reaction: type | ΔH (kcal/mol)
- CN(C)CCCCCl ⇌ C=CCCN(C)C + hydrogen chloride, Cl: loss of hydrogen chloride | 16.0
- CN(C)CCCCCl + water, O ⇌ CN(C)CCCCO + hydrogen chloride, Cl: exchange of chlorine for hydroxyl | 3.9
- CN(C)CCCCS + methane, C ⇌ CCCCN(C)C + methanethiol, CS: exchange of groups with methane | 3.8
- CN(C)CCCCS + chlorine, ClCl ⇌ CN(C)CC(Cl)CCS + hydrogen chloride, Cl: chlorination of a saturated carbon | -31.1